Computed bond dissociation enthalpies (gas phase, 298.15 K, ±0.5 kcal/mol)

O=C(C=CCO)CC1CC1:

bond: radicals formed, bond dissociation enthalpy (kcal/mol)
C-H: O=C(C=C[CH]O)CC1CC1 + hydrogen atom ([H]), 67.6
C-O: [CH2]C=CC(=O)CC1CC1 + hydroxyl radical ([OH]), 76.3
C-C: O=[C]C=CCO + [CH2]C1CC1, 80.4
C-H: O=C([CH]C1CC1)C=CCO + hydrogen atom ([H]), 87.1
C-C: [CH2]C(=O)C=CCO + [CH]1CC1, 92.4
C-C: O=[C]CC1CC1 + [CH]=CCO, 96.2
C-C: [CH]=CC(=O)CC1CC1 + [CH2]O, 97.6
O-H: [O]CC=CC(=O)CC1CC1 + hydrogen atom ([H]), 105.3
C-H: O=C(C=[C]CO)CC1CC1 + hydrogen atom ([H]), 106.0
C-H: O=C(C=CCO)C[C]1CC1 + hydrogen atom ([H]), 107.0
C-H: O=C([C]=CCO)CC1CC1 + hydrogen atom ([H]), 107.6
C-H: O=C(C=CCO)CC1[CH]C1 + hydrogen atom ([H]), 109.0

O=C(C=CCO)CCc1ccccc1:

C-H: O=C(C=C[CH]O)CCc1ccccc1 + hydrogen atom ([H]), 68.2
C-C: [CH2]C(=O)C=CCO + benzyl radical ([CH2]c1ccccc1), 72.9
C-O: [CH2]C=CC(=O)CCc1ccccc1 + hydroxyl radical ([OH]), 77.1
C-C: O=[C]C=CCO + [CH2]Cc1ccccc1, 85.1
C-H: O=C(C=CCO)C[CH]c1ccccc1 + hydrogen atom ([H]), 88.8
C-H: O=C([CH]Cc1ccccc1)C=CCO + hydrogen atom ([H]), 92.5
C-C: O=[C]CCc1ccccc1 + [CH]=CCO, 97.2
C-C: [CH]=CC(=O)CCc1ccccc1 + [CH2]O, 98.7
C-C: [CH2]CC(=O)C=CCO + phenyl radical ([c]1ccccc1), 103.7
O-H: [O]CC=CC(=O)CCc1ccccc1 + hydrogen atom ([H]), 106.4
C-H: O=C(C=[C]CO)CCc1ccccc1 + hydrogen atom ([H]), 106.9
C-H: O=C([C]=CCO)CCc1ccccc1 + hydrogen atom ([H]), 107.4
C-H: O=C(C=CCO)CCc1[c]cccc1 + hydrogen atom ([H]), 112.2
C-H: O=C(C=CCO)CCc1c[c]ccc1 + hydrogen atom ([H]), 112.8
C-H: O=C(C=CCO)CCc1cc[c]cc1 + hydrogen atom ([H]), 113.0

O=C(C=CCS)CCO:

C-S: [CH2]C=CC(=O)CCO + sulfanyl radical ([SH]), 57.3
C-H: O=C(C=C[CH]S)CCO + hydrogen atom ([H]), 79.5
C-C: [CH2]C(=O)C=CCS + [CH2]O, 83.8
C-C: O=[C]C=CCS + [CH2]CO, 86.3
S-H: O=C(C=CC[S])CCO + hydrogen atom ([H]), 87.8
C-H: O=C([CH]CO)C=CCS + hydrogen atom ([H]), 94.4
C-C: [CH]=CC(=O)CCO + [CH2]S, 95.7
C-H: O=C(C=CCS)C[CH]O + hydrogen atom ([H]), 96.1
C-O: [CH2]CC(=O)C=CCS + hydroxyl radical ([OH]), 96.4
C-C: O=[C]CCO + [CH]=CCS, 97.9
O-H: [O]CCC(=O)C=CCS + hydrogen atom ([H]), 108.1
C-H: O=C(C=[C]CS)CCO + hydrogen atom ([H]), 108.4
C-H: O=C([C]=CCS)CCO + hydrogen atom ([H]), 110.4

O=C(C=CCS)CCl:

C-S: [CH2]C=CC(=O)CCl + sulfanyl radical ([SH]), 56.7
C-Cl: [CH2]C(=O)C=CCS + chlorine atom ([Cl]), 76.0
C-H: O=C(C=C[CH]S)CCl + hydrogen atom ([H]), 78.1
C-C: O=[C]C=CCS + [CH2]Cl, 79.1
S-H: O=C(C=CC[S])CCl + hydrogen atom ([H]), 88.0
C-H: O=C([CH]Cl)C=CCS + hydrogen atom ([H]), 89.3
C-C: [CH]=CC(=O)CCl + [CH2]S, 95.9
C-C: O=[C]CCl + [CH]=CCS, 96.4
C-H: O=C(C=[C]CS)CCl + hydrogen atom ([H]), 108.4
C-H: O=C([C]=CCS)CCl + hydrogen atom ([H]), 108.5

O=C(C=CCS)CO:

C-S: [CH2]C=CC(=O)CO + sulfanyl radical ([SH]), 57.0
C-H: O=C(C=C[CH]S)CO + hydrogen atom ([H]), 79.3
C-H: O=C([CH]O)C=CCS + hydrogen atom ([H]), 79.7
C-C: O=[C]C=CCS + [CH2]O, 82.2
S-H: O=C(C=CC[S])CO + hydrogen atom ([H]), 87.9
C-O: [CH2]C(=O)C=CCS + hydroxyl radical ([OH]), 90.4
C-C: [CH]=CC(=O)CO + [CH2]S, 95.3
C-C: O=[C]CO + [CH]=CCS, 99.4
O-H: [O]CC(=O)C=CCS + hydrogen atom ([H]), 108.2
C-H: O=C(C=[C]CS)CO + hydrogen atom ([H]), 108.3
C-H: O=C([C]=CCS)CO + hydrogen atom ([H]), 110.5

O=C(C=CCS)C[N+](=O)[O-]:

C-N: [CH2]C(=O)C=CCS + O=[N+][O-], 51.4
C-S: [CH2]C=CC(=O)C[N+](=O)[O-] + sulfanyl radical ([SH]), 56.3
C-H: O=C(C=C[CH]S)C[N+](=O)[O-] + hydrogen atom ([H]), 77.7
C-C: O=[C]C=CCS + [CH2][N+](=O)[O-], 79.5
S-H: O=C(C=CC[S])C[N+](=O)[O-] + hydrogen atom ([H]), 87.9
C-C: [CH]=CC(=O)C[N+](=O)[O-] + [CH2]S, 95.3
C-H: O=C([CH][N+](=O)[O-])C=CCS + hydrogen atom ([H]), 95.7
C-C: O=[C]C[N+](=O)[O-] + [CH]=CCS, 98.1
C-H: O=C([C]=CCS)C[N+](=O)[O-] + hydrogen atom ([H]), 108.5
C-H: O=C(C=[C]CS)C[N+](=O)[O-] + hydrogen atom ([H]), 108.8